**Proton affinities of C=CC(=C)B(O)O, computed (gas phase, 298.15 K, ±1.8 kJ/mol)**

| ion formed | atom | proton affinity (kJ/mol) |
| --- | --- | --- |
| C=CC(=C)B(O)[OH2+] | O | 769 |